Electron affinities of radicals, calculated (gas phase, 298.15 K, ±0.5 kcal/mol):

radical: anion, electron affinity (kcal/mol)
COC(=O)[C](C)CCc1ccccc1: COC(=O)[C-](C)CCc1ccccc1, 34.9
COC(=O)C(C)[CH]C(N)=O: COC(=O)C(C)[CH-]C(N)=O, 40.7
COC(=O)[C](C)CCO: COC(=O)[C-](C)CCO, 41.4
COC(=O)[C](C)CC(F)(F)F: COC(=O)[C-](C)CC(F)(F)F, 43.3
COC(=O)[C](C)CC(N)=O: COC(=O)[C-](C)CC(N)=O, 44.6
COC(=O)C(C)CC[O]: COC(=O)C(C)CC[O-], 48.0
COC(=O)C(C)CC([NH])=O: COC(=O)C(C)CC([NH-])=O, 69.8